Geometry, calculated (isolated molecules, Å, at the energy minimum)

**C[C@H]1C[C@@]1([C@H](O)c1ncsn1)S(C)(=O)=O, C8H12N2O3S2**

Rotational constants (GHz): 0.968, 0.354, 0.338

27
C8H12N2O3S2
H -1.9144 -0.5722 1.5292
C -2.4802 -2.0874 -2.2995
O 1.5480 -1.5275 -0.2856
H -0.1057 -1.9949 0.8395
C -0.6624 -1.7874 -1.1782
C 0.1776 -1.3546 -0.0057
H 1.6031 -1.9935 -1.1299
H 0.3066 1.7451 3.5190
N -0.0812 -2.3351 -2.2177
C 0.6491 1.6288 2.4913
H -3.5254 -2.0842 -2.5667
O -0.1332 0.7833 -2.0475
H 2.1468 2.3021 -1.5204
O -0.4339 2.5392 -0.3228
C -1.2871 0.2878 1.3498
C -0.1008 0.0658 0.4448
H 2.4381 0.6406 -0.9027
H 2.2182 2.0062 0.2406
H 1.7389 1.6047 2.5078
H 0.3221 2.4962 1.9242
C 0.0897 0.3496 1.9259
N -2.0189 -1.6430 -1.1610
H -1.8024 1.2278 1.2187
H 0.4126 -0.5400 2.4538
S -1.2496 -2.6757 -3.3211
S 0.2007 1.3284 -0.7620
C 1.9437 1.5897 -0.7238

**C[C@H]1C[C@@]1([C@@H](O)c1ncsn1)S(C)(=O)=O, C8H12N2O3S2**

Rotational constants (GHz): 0.820, 0.389, 0.373

27
C8H12N2O3S2
H 0.0039 0.6343 -3.1204
O 2.5315 0.0208 1.2480
N 1.5612 2.4923 0.4473
H -1.6563 3.7520 0.8750
H 0.7877 -0.0411 2.2240
H -2.6475 -0.7522 -0.3557
C 0.7232 1.6011 0.9211
S 0.8194 -0.6816 -1.4178
O 0.4316 -1.8929 -2.0791
C -2.0660 -1.6512 -0.1494
C 1.1477 0.1807 1.2166
H 0.3617 -3.0112 0.0918
C -0.9096 -1.3418 0.7642
H -1.2054 -0.8828 1.6993
H 0.7762 -2.4139 1.7747
C -0.2046 0.6098 -2.0527
C 0.2962 -2.2222 0.8265
H 2.8533 0.1156 0.3418
H -1.2461 0.3614 -1.8723
H -2.7272 -2.3651 0.3402
C 0.4340 -0.8119 0.3020
C -0.7263 3.2102 0.7986
H 0.0695 1.5556 -1.5950
N -0.5852 1.9556 1.1370
S 0.7286 3.8951 0.2335
O 2.1838 -0.2312 -1.5100
H -1.7351 -2.0854 -1.0892

**C=C(C(N)=O)c1nsc(C#N)n1, C6H4N4OS**

Rotational constants (GHz): 2.149, 0.470, 0.385

16
C6H4N4OS
C 1.5242 0.5446 -1.3674
N 1.0353 -0.1599 1.2898
O -0.4754 0.6928 -3.2113
N -1.2181 -0.3737 0.8551
C -0.7931 0.3810 -2.0783
H 1.7150 0.8156 -2.3948
C 1.3654 -0.6723 3.6257
H 2.3346 0.4921 -0.6576
H -2.7635 0.1869 -2.4486
H -2.3145 -0.1394 -0.7877
N -2.0692 0.1167 -1.7275
C 0.5637 -0.5046 2.4565
S -1.1318 -0.7410 2.4454
C 0.2645 0.2769 -0.9992
C -0.0078 -0.0946 0.3991
N 1.9708 -0.8210 4.6008

**C[S@](=O)[C@@H]1CCCC1=O, C6H10O2S**

Rotational constants (GHz): 2.075, 1.318, 1.043

19
C6H10O2S
H -0.9685 -1.3857 1.7094
H -1.8077 -0.2751 -2.6553
C 0.8058 -0.0857 1.8302
C -0.0302 -1.2051 1.1860
H -0.7634 1.1502 -2.3557
H 0.1503 0.7311 2.1225
C 1.7395 0.3810 0.7141
H 2.6707 -0.1905 0.6957
C -1.6965 0.6551 -2.1005
H 0.5310 -2.1408 1.1784
S -1.7337 0.3055 -0.3435
H -2.5475 1.3056 -2.2870
H 1.9982 1.4367 0.7483
C -0.2404 -0.7452 -0.2576
H 1.3415 -0.4340 2.7099
O -1.4228 1.5773 0.3551
C 1.0099 0.0731 -0.5781
H -0.3947 -1.5433 -0.9830
O 1.3585 0.3899 -1.6888

**CNc1nc(NN)c(NC(=O)C2CCCCCCC2)[nH]1, C13H24N6O**

Rotational constants (GHz): 0.597, 0.157, 0.129

44
C13H24N6O
H -0.1343 -3.6775 2.7017
C 0.4125 -2.8434 2.2550
N 0.0333 0.2541 -5.5166
H -0.8634 1.5249 3.9375
C -0.3083 1.1170 -2.1297
C -0.2810 -1.1584 -5.6415
H 0.1230 -0.7761 -2.9219
H -0.4960 1.5948 -0.1698
C 0.0281 -0.5117 1.2662
C -0.5325 0.6989 2.0150
H -1.3526 -1.6388 2.4788
H -1.7317 3.8587 -2.3321
N 0.0915 4.5814 -2.5134
N -0.2874 0.8173 -0.7724
H 1.9363 -3.1449 3.7033
H -0.1165 -1.4597 -6.6718
N -0.8029 3.5281 -2.1107
C -0.6039 -1.8417 1.7137
H -1.1272 -2.2984 0.8754
C -0.2040 0.8626 -4.3016
H 1.4542 -1.6180 5.3055
O 0.2274 -1.3749 -0.9615
H 0.9807 -3.2545 1.4181
H -0.1679 -1.8992 4.7320
C -0.6095 0.5424 3.5358
H 0.3946 -1.7458 -5.0212
C 0.6558 0.0389 4.2415
N -0.4836 2.1310 -4.1299
H 1.0995 -0.5580 1.4810
N -0.1012 0.1855 -3.1229
H -1.4445 -0.1067 3.8057
C -0.0113 -0.4033 -0.2492
H 0.3368 4.4366 -3.4893
H 0.0917 1.5725 1.8023
C 0.8009 -1.4799 4.4422
H -0.3212 0.8284 -6.2637
H 2.1634 -1.6849 2.7944
H -1.5385 0.9257 1.6486
C 1.3983 -2.2916 3.2865
C -0.5493 2.2996 -2.7539
H 1.5466 0.4234 3.7343
H 0.9394 4.4559 -1.9765
H -1.3103 -1.3993 -5.3601
H 0.6650 0.4891 5.2354

**N#CC[C@H](C#N)CCl, C5H5ClN2**

Rotational constants (GHz): 2.106, 1.323, 0.916

13
C5H5ClN2
N 2.6462 0.8944 -1.1409
C -0.2782 0.9528 0.6794
H 0.4519 -1.8647 -1.2514
C 1.7367 0.4189 -0.6098
H 0.9726 -0.7868 0.8951
H -1.0118 -1.5623 -0.2897
C -1.3897 0.3890 1.4422
H -0.6735 1.5793 -0.1182
Cl -0.9140 -0.2208 -2.2099
H 0.3255 1.5773 1.3348
N -2.2526 -0.1077 2.0291
C 0.5854 -0.1702 0.0804
C -0.1984 -1.0992 -0.8412